**Conformers, calculated (gas phase, atoms numbered as in the SMILES, hydrogens last, machine-learned potential, ±0.4 kJ/mol)**

**C=C/C=C(/C(=O)O)C(=O)CCO**

conformer	shape	energy above the lowest (kJ/mol)
1	C1-C2-C3-C4 -180°; C3-C4-C5-O6 172°; C4-C5-O7-H17 178°; C3-C4-C8-O9 -46°; C4-C8-C10-C11 179°; hydrogen bond O12-H···O9 2.16 Å	0.0
2	C1-C2-C3-C4 -179°; C3-C4-C5-O6 -7°; C4-C5-O7-H17 -178°; C3-C4-C8-O9 -55°; C4-C8-C10-C11 175°; hydrogen bond O12-H···O9 2.14 Å	3.4
3	C1-C2-C3-C4 -180°; C3-C4-C5-O6 -5°; C4-C5-O7-H17 -179°; C3-C4-C8-O9 -49°; C4-C8-C10-C11 -134°	10.9
4	C1-C2-C3-C4 180°; C3-C4-C5-O6 170°; C4-C5-O7-H17 177°; C3-C4-C8-O9 -39°; C4-C8-C10-C11 -167°	11.7

**CN(C)CNC(=O)[C@H](N)c1ccc([N+](=O)[O-])cc1**

conformer	shape	energy above the lowest (kJ/mol)
1	C1-N2-C4-N5 -170°; N2-C4-N5-C6 -105°; C4-N5-C6-O7 -10°; N5-C6-C8-N9 24°; C6-C8-N9-H29 -172°	0.0
2	C1-N2-C4-N5 63°; N2-C4-N5-C6 -99°; C4-N5-C6-O7 2°; N5-C6-C8-N9 -16°; C6-C8-N9-H29 160°; hydrogen bond N5-H···N9 2.14 Å	5.4
3	C1-N2-C4-N5 -63°; N2-C4-N5-C6 97°; C4-N5-C6-O7 3°; N5-C6-C8-N9 -13°; C6-C8-N9-H29 160°; hydrogen bond N5-H···N9 2.14 Å	6.0

**CS(=O)(=O)c1c[nH]c(CO)n1**

conformer	shape	energy above the lowest (kJ/mol)
1	C1-S2-C5-C6 125°; N7-C8-C9-O10 -11°; C8-C9-O10-H19 172°	0.0
2	C1-S2-C5-C6 124°; N7-C8-C9-O10 32°; C8-C9-O10-H19 75°	0.4
3	C1-S2-C5-C6 122°; N7-C8-C9-O10 -30°; C8-C9-O10-H19 -77°	1.2

19
CS(=O)(=O)c1c[nH]c(CO)n1 conformer 1, 0.0 kJ/mol
C 1.15 0.19 -2.87
S 1.05 1.50 -1.69
O 0.06 2.43 -2.15
O 2.38 1.96 -1.39
C 0.47 0.69 -0.27
C 1.07 0.70 0.96
N 0.22 -0.02 1.76
C -0.81 -0.45 0.99
C -1.93 -1.26 1.55
O -1.53 -1.66 2.85
N -0.70 -0.03 -0.25
H 1.47 0.65 -3.80
H 0.15 -0.24 -2.97
H 1.87 -0.54 -2.53
H 1.98 1.15 1.30
H 0.33 -0.25 2.73
H -2.11 -2.11 0.90
H -2.84 -0.65 1.58
H -2.28 -2.07 3.29

19
CS(=O)(=O)c1c[nH]c(CO)n1 conformer 2, 0.4 kJ/mol
C -1.49 -2.67 0.57
S 0.24 -2.37 0.49
O 0.83 -2.69 1.75
O 0.73 -2.98 -0.71
C 0.34 -0.64 0.33
C 1.02 0.20 1.17
N 0.87 1.44 0.62
C 0.11 1.30 -0.50
C -0.29 2.48 -1.33
O 0.71 3.49 -1.29
N -0.23 0.05 -0.71
H -1.89 -2.19 1.46
H -1.95 -2.27 -0.33
H -1.62 -3.75 0.62
H 1.59 -0.00 2.06
H 1.27 2.30 0.94
H -0.51 2.14 -2.34
H -1.19 2.94 -0.92
H 1.44 3.20 -1.85

19
CS(=O)(=O)c1c[nH]c(CO)n1 conformer 3, 1.2 kJ/mol
C 1.01 -2.33 -1.68
S 0.98 -0.64 -2.17
O 2.32 -0.18 -2.38
O 0.00 -0.50 -3.20
C 0.42 0.17 -0.73
C 1.09 1.16 -0.06
N 0.25 1.51 0.96
C -0.86 0.72 0.88
C -2.00 0.87 1.83
O -1.55 1.32 3.10
N -0.79 -0.11 -0.13
H 1.31 -2.89 -2.56
H 1.73 -2.45 -0.87
H 0.01 -2.61 -1.37
H 2.04 1.61 -0.24
H 0.41 2.20 1.67
H -2.69 1.63 1.48
H -2.53 -0.08 1.89
H -1.15 0.58 3.57

**C=C[C@H](OC/C=C\F)C(=O)O**

conformer	shape	energy above the lowest (kJ/mol)
1	C1-C2-C3-O4 4°; C2-C3-O4-C5 88°; C3-O4-C5-C6 75°; O4-C5-C6-C7 -116°; C2-C3-C9-O10 -56°; hydrogen bond O11-H···O4 1.90 Å	0.0
2	C1-C2-C3-O4 5°; C2-C3-O4-C5 85°; C3-O4-C5-C6 -178°; O4-C5-C6-C7 119°; C2-C3-C9-O10 -57°; hydrogen bond O11-H···O4 1.90 Å	2.2
3	C1-C2-C3-O4 4°; C2-C3-O4-C5 87°; C3-O4-C5-C6 -176°; O4-C5-C6-C7 -119°; C2-C3-C9-O10 -55°; hydrogen bond O11-H···O4 1.89 Å	2.5
4	C1-C2-C3-O4 -3°; C2-C3-O4-C5 119°; C3-O4-C5-C6 -68°; O4-C5-C6-C7 116°; C2-C3-C9-O10 -60°; hydrogen bond O11-H···O4 1.91 Å	2.9
5	C1-C2-C3-O4 -119°; C2-C3-O4-C5 75°; C3-O4-C5-C6 -177°; O4-C5-C6-C7 -120°; C2-C3-C9-O10 -49°; hydrogen bond O11-H···O4 1.88 Å	3.7

**CCO[C@H]1SCC[C@]1(C(=O)Oc1ccno1)C(=O)[C@H]1CC1(C)C**

conformer	shape	energy above the lowest (kJ/mol)
1	C1-C2-O3-C4 -178°; C2-O3-C4-S5 76°; C7-C8-C9-O10 160°; C8-C9-O11-C12 -176°; C9-O11-C12-C13 1°	0.0
2	C1-C2-O3-C4 -69°; C2-O3-C4-S5 97°; C7-C8-C9-O10 -5°; C8-C9-O11-C12 -176°; C9-O11-C12-C13 -2°	5.7
3	C1-C2-O3-C4 -70°; C2-O3-C4-S5 98°; C7-C8-C9-O10 -18°; C8-C9-O11-C12 -179°; C9-O11-C12-C13 89°	9.4
4	C1-C2-O3-C4 -70°; C2-O3-C4-S5 99°; C7-C8-C9-O10 -3°; C8-C9-O11-C12 -174°; C9-O11-C12-C13 -97°	11.6
5	C1-C2-O3-C4 175°; C2-O3-C4-S5 133°; C7-C8-C9-O10 -149°; C8-C9-O11-C12 171°; C9-O11-C12-C13 4°	15.9

**O=S(=O)([C@H]1CCS1)[C@H]1CN[C@H]2CCC[C@]12CCC(F)F**

conformer	shape	energy above the lowest (kJ/mol)
1	O1-S2-C4-C5 81°; O1-S2-C8-C9 -71°; C14-C15-C16-C17 -45°; C15-C16-C17-C18 -165°; C16-C17-C18-F19 -61°	0.0
2	O1-S2-C4-C5 -47°; O1-S2-C8-C9 -38°; C14-C15-C16-C17 162°; C15-C16-C17-C18 174°; C16-C17-C18-F19 -180°	3.4
3	O1-S2-C4-C5 -46°; O1-S2-C8-C9 65°; C14-C15-C16-C17 -51°; C15-C16-C17-C18 164°; C16-C17-C18-F19 -63°	3.4
4	O1-S2-C4-C5 83°; O1-S2-C8-C9 -66°; C14-C15-C16-C17 166°; C15-C16-C17-C18 -87°; C16-C17-C18-F19 -56°	6.2
5	O1-S2-C4-C5 -48°; O1-S2-C8-C9 -36°; C14-C15-C16-C17 164°; C15-C16-C17-C18 -170°; C16-C17-C18-F19 -62°	9.3